# Computed conformers of CC(=O)[C@@H]1C(=O)NC(=O)[C@@H]1P(C)C (isolated molecules, atoms numbered as in the SMILES, hydrogens last, machine-learned potential, ±0.004 eV)

conformer: shape, relative energy (eV)
- 1: C1-C2-C4-C5 -95°; C8-C10-P11-C12 -25°, 0.000
- 2: C1-C2-C4-C5 -131°; C8-C10-P11-C12 -28°, 0.007
- 3: C1-C2-C4-C5 39°; C8-C10-P11-C12 67°, 0.038
- 4: C1-C2-C4-C5 25°; C8-C10-P11-C12 -29°, 0.054